Calculated positions (Å), displacements from the relaxed shape (Å), forces (meV/Å, ±9) and work on the way back, half of force times distance (meV), distorted molecules. Atoms in the order of the SMILES, hydrogens last

**CC(C)[C@@H]1C(=O)NC(=O)[C@@H]1F**

Positions:
C1 0.556 -0.120 -1.586
C2 -0.477 -0.792 -0.682
C3 -1.912 -0.586 -1.240
C4 -0.414 -0.327 0.761
C5 -0.469 1.265 0.827
O6 -1.352 2.017 0.584
N7 0.861 1.658 1.139
C8 1.769 0.618 1.451
O9 2.932 0.735 1.537
C10 0.882 -0.667 1.511
F11 1.547 -1.694 0.945
H12 1.609 -0.228 -1.214
H13 0.394 0.960 -1.653
H14 0.495 -0.555 -2.566
H15 -0.240 -1.861 -0.612
H16 -2.639 -1.100 -0.663
H17 -2.172 0.467 -1.291
H18 -1.905 -0.973 -2.270
H19 -1.251 -0.646 1.305
H20 1.064 2.648 1.180
H21 0.676 -0.862 2.606

Displacements:
C1 -0.010 -0.009 -0.007
C2 0.003 -0.018 0.005
C3 -0.032 -0.001 0.018
C4 0.006 -0.052 -0.010
C5 -0.041 0.020 0.002
O6 -0.009 0.027 0.000
N7 0.010 -0.003 -0.033
C8 0.033 -0.011 0.022
O9 0.012 0.007 -0.059
C10 0.000 -0.032 0.018
F11 0.000 0.010 -0.009
H12 0.030 0.018 -0.013
H13 0.024 0.002 0.029
H14 -0.032 -0.008 0.009
H15 0.021 -0.019 0.032
H16 -0.015 0.007 -0.004
H17 -0.022 -0.002 -0.003
H18 0.017 0.007 0.003
H19 0.043 0.002 0.000
H20 -0.061 0.017 0.013
H21 -0.023 -0.006 0.059

Forces:
C1 904 215 910
C2 -384 -107 -79
C3 1565 37 -919
C4 745 2435 175
C5 2765 -1978 297
O6 -998 579 -142
N7 -887 -287 285
C8 -3385 296 -1112
O9 2174 -32 511
C10 -106 1215 892
F11 384 -738 65
H12 -911 -161 -296
H13 -217 -114 -134
H14 58 -78 -490
H15 -209 110 -369
H16 -637 -491 484
H17 48 76 120
H18 -251 46 312
H19 -1242 -758 618
H20 319 -192 0
H21 263 -72 -1127

Work:
C1 9
C2 0
C3 33
C4 62
C5 76
O6 -12
N7 9
C8 70
O9 2
C10 11
F11 4
H12 13
H13 5
H14 3
H15 9
H16 -2
H17 1
H18 2
H19 27
H20 11
H21 36

Sum of the work: 368 meV. Energy above the relaxed shape: 378 meV

**C#CC[C@@H](N)c1ccc(C(F)(F)F)cc1**

Positions:
C1 -3.184 -3.755 -0.474
C2 -2.535 -2.851 -0.104
C3 -1.694 -1.739 0.355
C4 -0.774 -1.231 -0.820
N5 -1.662 -0.721 -1.886
C6 0.115 -0.131 -0.307
C7 1.349 -0.420 0.128
C8 2.218 0.611 0.642
C9 1.748 1.878 0.707
C10 2.615 3.019 1.283
F11 3.230 3.635 0.281
F12 3.580 2.452 2.077
F13 1.942 3.844 1.959
C14 0.447 2.187 0.323
C15 -0.359 1.181 -0.196
H16 -3.819 -4.566 -0.833
H17 -1.029 -2.048 1.170
H18 -2.272 -0.918 0.703
H19 -0.147 -2.025 -1.176
H20 -2.252 -1.476 -2.183
H21 -1.126 -0.418 -2.659
H22 1.755 -1.443 -0.004
H23 3.228 0.382 0.968
H24 0.088 3.218 0.433
H25 -1.381 1.418 -0.508

Displacements:
C1 0.017 0.012 0.024
C2 -0.017 0.007 -0.008
C3 -0.020 0.008 0.020
C4 0.021 -0.010 -0.010
N5 0.004 0.000 -0.019
C6 0.017 -0.012 -0.012
C7 -0.047 -0.010 0.011
C8 0.003 0.028 -0.001
C9 0.017 -0.002 -0.048
C10 -0.004 0.049 0.008
F11 0.012 -0.004 0.004
F12 -0.010 -0.045 0.015
F13 0.008 -0.031 -0.026
C14 0.009 0.002 -0.020
C15 0.015 -0.008 -0.016
H16 -0.011 0.006 -0.003
H17 0.007 0.020 0.011
H18 0.026 0.009 0.009
H19 0.008 0.024 -0.038
H20 0.029 -0.013 -0.006
H21 -0.009 0.012 0.006
H22 -0.017 -0.023 -0.031
H23 0.009 0.033 0.004
H24 0.019 0.022 -0.003
H25 -0.004 0.002 0.003

Forces:
C1 -2741 -3580 -1633
C2 2204 3043 1554
C3 1396 -793 -1085
C4 -1380 855 288
N5 -74 -260 1434
C6 -1859 396 -443
C7 3513 -137 693
C8 -305 -2131 -546
C9 96 1744 925
C10 1071 -4402 -1723
F11 464 666 -88
F12 -357 852 -300
F13 -1291 2236 1693
C14 -545 112 -317
C15 -542 825 87
H16 659 767 377
H17 -241 -119 -107
H18 -613 700 206
H19 345 -726 -15
H20 -287 -248 -236
H21 577 291 -881
H22 -306 736 288
H23 -264 -68 -97
H24 46 -581 -133
H25 432 -182 57

Work:
C1 64
C2 14
C3 28
C4 20
N5 14
C6 16
C7 78
C8 30
C9 23
C10 117
F11 -1
F12 20
F13 62
C14 -1
C15 8
H16 2
H17 3
H18 4
H19 7
H20 2
H21 3
H22 10
H23 3
H24 6
H25 1

Sum of the work: 532 meV. Energy above the relaxed shape: 521 meV

**C=C[C@@H](NC(C)=O)OC/C=C/SC**

Positions:
C1 1.830 3.192 -0.273
C2 0.740 2.882 -0.909
C3 -0.011 1.498 -0.202
N4 0.527 1.029 1.235
C5 0.975 -0.110 1.487
C6 1.428 -0.259 2.851
O7 0.960 -1.155 0.770
O8 -1.338 1.658 -0.070
C9 -2.182 0.614 0.133
C10 -2.090 -0.263 -0.943
C11 -1.650 -1.742 -1.111
S12 -1.518 -2.706 -2.400
C13 -0.119 -3.643 -1.962
H14 2.246 4.056 -0.997
H15 2.247 2.859 0.520
H16 0.133 3.084 -1.709
H17 0.269 0.491 -0.881
H18 0.657 1.769 2.022
H19 2.310 -0.632 3.072
H20 1.338 0.860 3.370
H21 0.774 -0.908 3.490
H22 -1.772 -0.314 0.855
H23 -3.286 0.767 0.440
H24 -2.879 0.067 -1.925
H25 -0.987 -1.772 -0.404
H26 0.762 -3.119 -2.109
H27 -0.399 -4.237 -1.005
H28 0.001 -4.304 -2.988

Displacements:
C1 0.014 -0.018 0.082
C2 0.069 0.226 -0.164
C3 -0.063 0.066 -0.061
N4 -0.064 -0.105 0.074
C5 -0.019 -0.004 -0.064
C6 -0.038 -0.046 -0.129
O7 -0.017 -0.081 -0.039
O8 -0.001 -0.020 0.011
C9 -0.070 0.126 0.031
C10 0.047 0.094 0.186
C11 -0.106 -0.188 0.064
S12 0.057 -0.093 0.161
C13 0.016 -0.016 0.213
H14 0.040 -0.026 -0.140
H15 -0.150 0.059 0.060
H16 0.024 0.010 -0.139
H17 0.016 -0.062 -0.122
H18 0.070 -0.108 0.182
H19 -0.133 0.057 0.088
H20 -0.190 0.113 -0.116
H21 -0.005 -0.048 -0.032
H22 -0.045 -0.228 -0.094
H23 -0.178 -0.079 0.084
H24 -0.248 0.014 0.079
H25 0.018 0.155 -0.094
H26 0.004 -0.104 -0.002
H27 -0.111 -0.070 0.239
H28 0.028 0.035 0.002

Forces:
C1 -944 6461 -8828
C2 -2395 -6468 5203
C3 2641 -2603 -502
N4 -1784 8249 -2394
C5 1399 -7175 -349
C6 -4265 3921 4013
O7 -66 1851 167
O8 -1036 3603 258
C9 -57 -4916 4226
C10 -3545 -6178 -9450
C11 -3890 8977 394
S12 -1399 -652 -2855
C13 -1339 -4005 -1839
H14 343 -1526 2538
H15 2580 -2273 4962
H16 -504 1356 -2055
H17 -658 2618 1662
H18 -585 -1726 -2408
H19 4575 -1513 140
H20 551 -2912 -729
H21 -44 594 -931
H22 -563 2981 248
H23 2175 880 -384
H24 2402 -749 2360
H25 3904 -1631 4393
H26 1729 1297 1142
H27 1413 884 -1767
H28 -637 656 2785

Work:
C1 427
C2 1240
C3 154
N4 465
C5 -12
C6 268
O7 78
O8 34
C9 242
C10 1253
C11 625
S12 239
C13 175
H14 151
H15 112
H16 -144
H17 188
H18 146
H19 341
H20 175
H21 -1
H22 339
H23 244
H24 210
H25 298
H26 65
H27 321
H28 -5

Sum of the work: 7626 meV. Energy above the relaxed shape: 8401 meV

**Cc1ccc(-c2cc(C=O)no2)cc1**

Positions:
C1 -1.265 2.596 -3.223
C2 -0.804 1.612 -2.079
C3 -1.078 2.108 -0.742
C4 -0.795 1.138 0.306
C5 -0.209 0.069 0.131
C6 0.295 -0.665 1.159
C7 0.832 -2.063 1.499
C8 0.945 -2.078 2.781
C9 1.518 -3.160 3.515
O10 2.304 -4.318 2.935
N11 0.296 -1.174 3.449
O12 -0.103 -0.437 2.507
C13 0.283 -0.258 -1.136
C14 0.114 0.455 -2.327
H15 -0.355 2.512 -4.048
H16 -1.971 2.196 -3.604
H17 -1.149 3.624 -2.830
H18 -1.642 3.181 -0.712
H19 -1.106 1.599 1.556
H20 1.556 -2.561 0.576
H21 1.622 -3.340 4.462
H22 0.846 -1.020 -1.312
H23 0.431 0.011 -3.119

Displacements:
C1 -0.163 0.013 -0.015
C2 -0.078 -0.112 -0.044
C3 -0.006 0.015 -0.006
C4 -0.044 -0.153 -0.044
C5 -0.142 -0.021 -0.024
C6 0.009 0.099 -0.122
C7 -0.104 -0.109 0.111
C8 0.016 0.132 0.002
C9 0.030 0.198 -0.002
O10 0.246 -0.048 -0.030
N11 -0.030 0.086 -0.008
O12 -0.019 -0.095 -0.007
C13 -0.002 0.029 0.006
C14 0.155 -0.067 -0.108
H15 0.027 0.033 -0.030
H16 0.110 -0.102 -0.009
H17 0.002 -0.009 0.095
H18 -0.044 0.156 -0.142
H19 -0.081 0.005 0.206
H20 0.196 0.007 -0.040
H21 0.271 -0.015 -0.146
H22 0.027 0.192 -0.002
H23 0.190 -0.207 0.099

Forces:
C1 13488 2821 3962
C2 1316 1930 -355
C3 -608 -1259 -1925
C4 -6658 13080 4796
C5 4287 -5868 -3230
C6 1203 -8328 7845
C7 2431 3469 -12144
C8 1811 -4742 5517
C9 5015 -6546 -7322
O10 -4414 6431 2151
N11 819 -842 1337
O12 -3323 7097 -3515
C13 -2047 3706 -2126
C14 -5191 3899 8583
H15 -2255 316 1770
H16 -9676 -3718 -4882
H17 -1155 -622 -551
H18 1449 -3065 534
H19 1039 -1780 -4009
H20 -2410 829 3371
H21 -260 47 5615
H22 3365 -5032 -48
H23 1772 -1822 -5376

Work:
C1 1111
C2 152
C3 2
C4 960
C5 204
C6 885
C7 989
C8 293
C9 566
O10 730
N11 54
O12 293
C13 -49
C14 996
H15 52
H16 321
H17 25
H18 309
H19 459
H20 301
H21 445
H22 438
H23 -91

Sum of the work: 9443 meV. Energy above the relaxed shape: 10268 meV